## Computed conformers (isolated molecules, atoms numbered as in the SMILES, hydrogens last, ±0.1 kcal/mol)

### COc1nnsn1

conformer: shape; energy above the lowest (kcal/mol)
1: C1-O2-C3-N4 180°; 0.00
2: C1-O2-C3-N4 -1°; 0.98

10
COc1nnsn1 conformer 1, 0.00 kcal/mol
C -0.01 -0.85 -1.48
O 0.41 -0.99 -0.12
C 0.15 0.06 0.65
N 0.53 -0.03 1.97
N 0.21 1.05 2.60
S -0.53 2.11 1.56
N -0.44 1.16 0.25
H -1.09 -0.71 -1.53
H 0.28 -1.78 -1.96
H 0.49 -0.00 -1.94

10
COc1nnsn1 conformer 2, 0.98 kcal/mol
C 1.09 -1.10 0.64
O -0.32 -0.91 0.57
C -0.72 0.17 -0.08
N 0.17 1.05 -0.64
N -0.45 2.03 -1.22
S -2.07 1.81 -1.05
N -2.01 0.44 -0.21
H 1.51 -1.20 -0.36
H 1.22 -2.02 1.20
H 1.57 -0.27 1.15

### COc1noc(Br)n1

1: C1-O2-C3-N4 0°; 0.00
2: C1-O2-C3-N4 180°; 1.61

11
COc1noc(Br)n1 conformer 1, 0.00 kcal/mol
C -0.64 1.87 0.64
O 0.53 1.19 0.15
C 0.34 -0.08 -0.12
N -0.80 -0.71 0.03
O -0.47 -2.02 -0.38
C 0.81 -1.98 -0.71
Br 1.58 -3.56 -1.29
N 1.39 -0.84 -0.58
H -0.32 2.89 0.83
H -1.43 1.84 -0.11
H -0.99 1.40 1.55

11
COc1noc(Br)n1 conformer 2, 1.61 kcal/mol
C 1.84 -0.48 -0.52
O 0.74 -1.24 -0.01
C -0.36 -0.55 0.22
N -1.44 -1.15 0.68
O -2.35 -0.07 0.79
C -1.70 1.00 0.37
Br -2.61 2.60 0.38
N -0.47 0.81 0.01
H 1.58 -0.02 -1.47
H 2.64 -1.20 -0.65
H 2.13 0.29 0.19

### COc1noc(C(=O)O[C@@H](O)/N=C/c2cncnn2)n1

conformer: shape | energy above the lowest (kcal/mol)
1: C1-O2-C3-N4 0°; O5-C6-C7-O8 -3°; C6-C7-O9-C10 179°; C7-O9-C10-O11 160°; O9-C10-O11-H25 73° | 0.00
2: C1-O2-C3-N4 0°; O5-C6-C7-O8 177°; C6-C7-O9-C10 178°; C7-O9-C10-O11 66°; O9-C10-O11-H25 -73°; hydrogen bond O11-H···O8 2.16 Å | 0.08
3: C1-O2-C3-N4 1°; O5-C6-C7-O8 -176°; C6-C7-O9-C10 178°; C7-O9-C10-O11 67°; O9-C10-O11-H25 -74°; hydrogen bond O11-H···O8 2.21 Å | 2.28

### COc1noc(C(=O)O[C@@H](O)/N=C\c2cncnn2)n1

1: C1-O2-C3-N4 -1°; O5-C6-C7-O8 -17°; C6-C7-O9-C10 165°; C7-O9-C10-O11 76°; O9-C10-O11-H25 -73° | 0.00
2: C1-O2-C3-N4 0°; O5-C6-C7-O8 -18°; C6-C7-O9-C10 170°; C7-O9-C10-O11 156°; O9-C10-O11-H25 59°; hydrogen bond O11-H···N19 1.95 Å | 0.09
3: C1-O2-C3-N4 -1°; O5-C6-C7-O8 2°; C6-C7-O9-C10 -178°; C7-O9-C10-O11 164°; O9-C10-O11-H25 75° | 0.35
4: C1-O2-C3-N4 0°; O5-C6-C7-O8 160°; C6-C7-O9-C10 165°; C7-O9-C10-O11 76°; O9-C10-O11-H25 -73° | 0.89
5: C1-O2-C3-N4 -178°; O5-C6-C7-O8 7°; C6-C7-O9-C10 -174°; C7-O9-C10-O11 82°; O9-C10-O11-H25 60°; hydrogen bond O11-H···N19 1.93 Å | 1.18